## Computed vibrations (gas phase, harmonic)

### CO[C@H]1C[C@H](O)[C@]2(CN[C@@H]3SCC[C@@H]3[N+](=O)[O-])[C@H]1[C@H](C=O)C[C@@H]2S, C15H24N2O5S2

Harmonic vibrations (cm^-1): 13, 17, 36, 56, 60, 67, 76, 93, 110, 130, 133, 145, 162, 170, 175, 183, 197, 206, 225, 232, 241, 294, 306, 315, 334, 351, 380, 387, 398, 440, 464, 469, 491, 513, 539, 556, 576, 594, 629, 665, 686, 695, 707, 727, 764, 778, 805, 832, 861, 876, 885, 902, 908, 925, 940, 946, 979, 986, 994, 1006, 1013, 1023, 1060, 1071, 1084, 1090, 1109, 1116, 1126, 1132, 1144, 1147, 1172, 1179, 1187, 1190, 1194, 1208, 1215, 1228, 1241, 1246, 1258, 1276, 1280, 1300, 1304, 1306, 1318, 1321, 1329, 1331, 1345, 1350, 1360, 1365, 1378, 1385, 1404, 1407, 1414, 1417, 1439, 1481, 1489, 1494, 1502, 1502, 1503, 1507, 1515, 1519, 1613, 1762, 2708, 2930, 2996, 3007, 3021, 3023, 3049, 3052, 3058, 3069, 3072, 3073, 3075, 3076, 3088, 3107, 3114, 3116, 3116, 3128, 3140, 3140, 3515, 3781
Zero-point energy: 1037.3 kJ/mol
Entropy at 298.15 K (vibrations below 60 cm^-1 counted as 60): 693.9 J/(mol K)
Rotational constants (GHz): 0.297, 0.135, 0.132

### CO[C@H]1C[C@H](O)[C@@]2(CN[C@H]3SCC[C@H]3[N+](=O)[O-])[C@@H]1[C@H](C=O)C[C@H]2S, C15H24N2O5S2

Harmonic vibrations (cm^-1): 16, 20, 38, 58, 62, 70, 73, 88, 102, 120, 134, 148, 160, 176, 182, 192, 215, 222, 243, 254, 269, 273, 316, 324, 340, 350, 387, 395, 412, 442, 466, 484, 511, 531, 539, 568, 584, 606, 641, 660, 690, 704, 718, 751, 785, 813, 831, 852, 856, 861, 888, 900, 914, 932, 936, 955, 986, 992, 996, 1005, 1010, 1022, 1027, 1040, 1070, 1076, 1108, 1110, 1128, 1137, 1145, 1153, 1170, 1184, 1186, 1191, 1200, 1212, 1215, 1223, 1229, 1242, 1245, 1269, 1284, 1298, 1306, 1306, 1313, 1323, 1331, 1335, 1356, 1360, 1368, 1379, 1382, 1391, 1406, 1412, 1414, 1417, 1434, 1480, 1491, 1494, 1494, 1502, 1507, 1509, 1518, 1519, 1611, 1772, 2688, 2918, 2994, 3000, 3006, 3036, 3039, 3050, 3057, 3058, 3061, 3071, 3073, 3073, 3076, 3108, 3115, 3115, 3127, 3128, 3140, 3140, 3500, 3715
Zero-point energy: 1038.5 kJ/mol
Entropy at 298.15 K (vibrations below 60 cm^-1 counted as 60): 689.1 J/(mol K)
Rotational constants (GHz): 0.309, 0.134, 0.128

### CO[C@H]1C[C@H](O)CC[C@H]([Si](C)(C)C[N+](=O)[O-])C1, C11H23NO4Si

Harmonic vibrations (cm^-1): 31, 45, 53, 79, 84, 91, 101, 121, 143, 148, 158, 165, 170, 181, 192, 202, 258, 277, 284, 297, 311, 343, 360, 403, 414, 476, 480, 487, 522, 568, 658, 693, 696, 712, 723, 736, 758, 770, 805, 836, 850, 858, 862, 883, 903, 941, 947, 958, 1004, 1024, 1058, 1073, 1104, 1119, 1143, 1151, 1173, 1188, 1196, 1204, 1220, 1222, 1237, 1248, 1288, 1292, 1298, 1301, 1312, 1350, 1367, 1368, 1399, 1403, 1407, 1415, 1427, 1436, 1450, 1458, 1462, 1468, 1470, 1477, 1483, 1488, 1493, 1504, 1508, 1516, 1590, 2997, 2998, 3001, 3011, 3018, 3029, 3030, 3030, 3036, 3048, 3059, 3063, 3069, 3075, 3087, 3096, 3111, 3112, 3117, 3122, 3134, 3163, 3840
Zero-point energy: 897.7 kJ/mol
Entropy at 298.15 K (vibrations below 60 cm^-1 counted as 60): 614.9 J/(mol K)
Rotational constants (GHz): 0.631, 0.269, 0.214

### CO[C@H]1C[C@@H](O)CC[C@H]([Si](C)(C)C[N+](=O)[O-])C1, C11H23NO4Si

Harmonic vibrations (cm^-1): 35, 45, 58, 87, 93, 98, 122, 129, 142, 149, 159, 172, 185, 196, 197, 224, 257, 265, 287, 307, 323, 349, 404, 422, 426, 452, 474, 524, 556, 605, 674, 694, 700, 716, 728, 738, 755, 768, 789, 827, 839, 849, 868, 871, 894, 922, 946, 954, 976, 1024, 1053, 1055, 1100, 1135, 1142, 1165, 1185, 1188, 1199, 1217, 1223, 1225, 1238, 1275, 1290, 1298, 1299, 1315, 1348, 1361, 1369, 1392, 1396, 1406, 1407, 1417, 1418, 1449, 1458, 1462, 1464, 1468, 1471, 1472, 1479, 1487, 1495, 1503, 1508, 1522, 1592, 2975, 3004, 3012, 3017, 3022, 3027, 3030, 3032, 3037, 3048, 3068, 3071, 3080, 3085, 3088, 3092, 3109, 3112, 3112, 3126, 3139, 3160, 3770
Zero-point energy: 899.8 kJ/mol
Entropy at 298.15 K (vibrations below 60 cm^-1 counted as 60): 604.7 J/(mol K)
Rotational constants (GHz): 0.586, 0.317, 0.264

### CO[C@H]1C[C@H](O)O[C@@H]1B(O)O, C5H11BO5

Harmonic vibrations (cm^-1): 49, 62, 79, 113, 132, 198, 216, 247, 315, 343, 389, 408, 473, 502, 541, 578, 603, 646, 666, 775, 832, 913, 927, 973, 1011, 1020, 1052, 1068, 1092, 1117, 1136, 1175, 1184, 1190, 1220, 1240, 1281, 1311, 1312, 1366, 1377, 1406, 1427, 1446, 1476, 1483, 1492, 1503, 1518, 2995, 3010, 3015, 3067, 3075, 3079, 3147, 3149, 3834, 3837, 3838
Zero-point energy: 472.1 kJ/mol
Entropy at 298.15 K (vibrations below 60 cm^-1 counted as 60): 444.1 J/(mol K)
Rotational constants (GHz): 1.158, 1.094, 0.634

### CO[C@H]1C[C@H](OC(F)(F)F)[C@H]2C[C@H](C)CN[C@H]21, C11H18F3NO2

Harmonic vibrations (cm^-1): 31, 34, 66, 80, 103, 118, 157, 164, 195, 218, 231, 268, 282, 304, 315, 338, 383, 422, 435, 452, 494, 508, 520, 586, 633, 649, 680, 708, 726, 801, 842, 874, 888, 894, 918, 931, 954, 981, 996, 1025, 1059, 1072, 1084, 1097, 1113, 1132, 1149, 1168, 1180, 1185, 1187, 1191, 1218, 1229, 1245, 1265, 1273, 1281, 1297, 1317, 1321, 1324, 1328, 1350, 1360, 1374, 1389, 1404, 1405, 1414, 1418, 1432, 1478, 1481, 1487, 1488, 1502, 1504, 1506, 1509, 1518, 2921, 2966, 2986, 3002, 3015, 3029, 3033, 3045, 3063, 3067, 3077, 3079, 3103, 3112, 3117, 3136, 3144, 3549
Zero-point energy: 773.9 kJ/mol
Entropy at 298.15 K (vibrations below 60 cm^-1 counted as 60): 535.1 J/(mol K)
Rotational constants (GHz): 0.512, 0.375, 0.240